Computed conformers (gas phase, atoms numbered as in the SMILES, hydrogens last, ±0.4 kJ/mol):

N[C@]1(CSc2ccccn2)CCC[C@H](S(N)(=O)=O)[C@H]2OC[C@H]21:

| conformer | shape | energy above the lowest (kJ/mol) |
| --- | --- | --- |
| 1 | H23-N1-C2-C3 -64°; N1-C2-C3-S4 55°; C2-C3-S4-C5 -97°; C3-S4-C5-C6 -173°; C13-C14-S15-N16 -46°; hydrogen bond N16-H···N1 1.94 Å | 0.00 |
| 2 | H23-N1-C2-C3 -61°; N1-C2-C3-S4 58°; C2-C3-S4-C5 -97°; C3-S4-C5-C6 -177°; C13-C14-S15-N16 174°; hydrogen bond N16-H···O20 2.21 Å | 1.70 |
| 3 | H23-N1-C2-C3 60°; N1-C2-C3-S4 58°; C2-C3-S4-C5 112°; C3-S4-C5-C6 -167°; C13-C14-S15-N16 165°; hydrogen bond N16-H···O20 2.20 Å | 10.27 |
| 4 | H23-N1-C2-C3 -175°; N1-C2-C3-S4 60°; C2-C3-S4-C5 118°; C3-S4-C5-C6 179°; C13-C14-S15-N16 57°; hydrogen bond N1-H···O18 2.05 Å | 10.48 |
| 5 | H23-N1-C2-C3 -46°; N1-C2-C3-S4 -52°; C2-C3-S4-C5 96°; C3-S4-C5-C6 175°; C13-C14-S15-N16 -56° | 14.43 |

N[C@]1(CSc2ccccn2)CCC[C@H](S(N)(=O)=O)[C@@H]2OC[C@H]21:

| conformer | shape | energy above the lowest (kJ/mol) |
| --- | --- | --- |
| 1 | H23-N1-C2-C3 169°; N1-C2-C3-S4 48°; C2-C3-S4-C5 129°; C3-S4-C5-C6 177°; C13-C14-S15-N16 173°; hydrogen bond N16-H···O20 2.04 Å | 0.00 |
| 2 | H23-N1-C2-C3 -69°; N1-C2-C3-S4 46°; C2-C3-S4-C5 133°; C3-S4-C5-C6 174°; C13-C14-S15-N16 172°; hydrogen bond N16-H···O20 2.05 Å | 0.84 |
| 3 | H23-N1-C2-C3 -59°; N1-C2-C3-S4 -49°; C2-C3-S4-C5 -159°; C3-S4-C5-C6 178°; C13-C14-S15-N16 175°; hydrogen bond N16-H···O20 2.06 Å | 3.10 |
| 4 | H23-N1-C2-C3 58°; N1-C2-C3-S4 -59°; C2-C3-S4-C5 99°; C3-S4-C5-C6 -180°; C13-C14-S15-N16 165°; hydrogen bond N16-H···O20 2.18 Å | 4.61 |
| 5 | H23-N1-C2-C3 176°; N1-C2-C3-S4 -65°; C2-C3-S4-C5 166°; C3-S4-C5-C6 -173°; C13-C14-S15-N16 172°; hydrogen bond N16-H···O20 2.16 Å | 4.72 |

COCC(=O)/C=C(\O)CF:

| conformer | shape | energy above the lowest (kJ/mol) |
| --- | --- | --- |
| 1 | C1-O2-C3-C4 -179°; O2-C3-C4-O5 -180°; C3-C4-C6-C7 179°; C6-C7-O8-H17 0°; C6-C7-C9-F10 0°; hydrogen bond O8-H···O5 1.64 Å | 0.00 |
| 2 | C1-O2-C3-C4 77°; O2-C3-C4-O5 -162°; C3-C4-C6-C7 178°; C6-C7-O8-H17 0°; C6-C7-C9-F10 0°; hydrogen bond O8-H···O5 1.64 Å | 0.23 |
| 3 | C1-O2-C3-C4 -75°; O2-C3-C4-O5 0°; C3-C4-C6-C7 179°; C6-C7-O8-H17 0°; C6-C7-C9-F10 -1°; hydrogen bond O8-H···O5 1.67 Å | 4.36 |